Bond strengths of CC#CC(Br)CCOC(C)=O, calculated (isolated molecules, 298.15 K, ±0.5 kcal/mol)

bond	radicals formed	bond dissociation enthalpy (kcal/mol)
C-C	methyl radical, [CH3] + [C]#CC(Br)CCOC(C)=O	126.8
C-C	[C]#CC + CC(=O)OCC[CH]Br	121.6
C-O	CC#CC(Br)CC[O] + acetyl radical, C[C]=O	99.9
C-H	[CH2]C(=O)OCCC(Br)C#CC + hydrogen atom, [H]	98.5
C-H	CC#CC(Br)C[CH]OC(C)=O + hydrogen atom, [H]	98.1
C-H	CC#CC(Br)[CH]COC(C)=O + hydrogen atom, [H]	98.1
C-C	CC#CC(Br)CCO[C]=O + methyl radical, [CH3]	94.5
C-H	[CH2]C#CC(Br)CCOC(C)=O + hydrogen atom, [H]	90.9
C-O	[CH2]CC(Br)C#CC + CC([O])=O	89.4
C-C	[CH2]C(Br)C#CC + [CH2]OC(C)=O	88.4
C-H	CC#C[C](Br)CCOC(C)=O + hydrogen atom, [H]	87.4
C-C	CC#C[CH]Br + [CH2]COC(C)=O	79.7
C-Br	CC#C[CH]CCOC(C)=O + bromine atom, [Br]	58.4